Enthalpies of isomers (computed, isolated molecules, 298.15 K):

C12H17NO (±0.2 kcal/mol)

isomer	relative enthalpy (kcal/mol)
CN(C)c1cccc(/C=C\CCO)c1	2.5
CN(C)c1cccc(/C=C/CCO)c1	0.0

C7H9NO3S (±0.2 kcal/mol)

isomer	relative enthalpy (kcal/mol)
C[S@](=O)CC(=O)/C=C(/O)CC#N	8.2
C[S@](=O)CC(=O)/C=C(\O)CC#N	0.0

C12H14F5NO2 (±0.3 kcal/mol)

isomer	relative enthalpy (kcal/mol)
C#C[C@H]1N[C@H](OC(F)(F)F)[C@H]2C[C@H](C(F)F)[C@@H](O)C[C@@H]21	4.0
C#C[C@H]1N[C@H](OC(F)(F)F)[C@H]2C[C@H](C(F)F)[C@H](O)C[C@@H]21	3.8
C#C[C@H]1N[C@H](OC(F)(F)F)[C@@H]2C[C@H](C(F)F)[C@H](O)C[C@@H]21	2.4
C#C[C@H]1N[C@H](OC(F)(F)F)[C@H]2C[C@H](C(F)F)[C@@H](O)C[C@H]21	0.0

C6H8ClNO2 (±0.2 kcal/mol)

isomer	relative enthalpy (kcal/mol)
CC(=O)C[C@H]1C(=O)N[C@@H]1Cl	0.8
CC(=O)C[C@H]1C(=O)N[C@H]1Cl	0.0

C10H17NO (±0.2 kcal/mol)

isomer	relative enthalpy (kcal/mol)
CN(C)C/C=C\C(=O)CC1CC1	1.5
CN(C)C/C=C/C(=O)CC1CC1	0.0

C7H14N2O3 (±0.5 kcal/mol)

isomer	relative enthalpy (kcal/mol)
CC(C)(C)CC(=O)NC[N+](=O)[O-]	74.7
CC(=O)ON1CCN(CO)CC1	67.9
CC(=O)NCC(=O)N(C)CCO	17.6
CC(C)CNC(=O)[C@H](N)C(=O)O	0.0